# Vibrations of O=C(O)c1ccnc(Cc2ccccc2)c1, C13H11NO2 (calculated, gas phase, harmonic)

Harmonic vibrations (cm^-1): 14, 26, 43, 66, 148, 161, 186, 247, 281, 363, 384, 410, 427, 468, 488, 514, 572, 603, 628, 641, 649, 710, 749, 750, 776, 787, 838, 859, 876, 908, 926, 931, 955, 988, 995, 1005, 1011, 1019, 1050, 1094, 1122, 1126, 1166, 1175, 1195, 1200, 1226, 1258, 1270, 1317, 1332, 1338, 1365, 1387, 1447, 1485, 1489, 1511, 1532, 1611, 1633, 1650, 1654, 1806, 3061, 3116, 3170, 3180, 3180, 3188, 3196, 3205, 3207, 3228, 3775
Zero-point energy: 133.4 kcal/mol
Entropy at 298.15 K (vibrations below 60 cm^-1 counted as 60): 479.9 J/(mol K)
Rotational constants (GHz): 1.054, 0.280, 0.250